A relaxed molecule: computed positions (bohr); atoms in no particular order

21
C9H10O2
C -2.641 3.689 -1.533
H 2.457 -1.633 3.885
H -0.320 -6.312 -0.622
C -2.061 0.998 -1.107
O 4.426 1.433 0.559
H -2.838 -4.213 -0.113
H -1.071 7.507 -1.452
C 0.887 -2.522 0.186
H 1.668 -4.844 3.456
H 2.760 -2.846 -0.614
H 3.259 6.080 -0.114
C 1.083 -2.912 3.048
C 1.706 4.786 -0.416
C -0.970 -4.390 -0.965
C 0.230 0.188 -0.363
H -1.158 -4.127 -2.999
H -3.619 -0.286 -1.427
O -4.744 4.366 -2.195
C 2.291 2.084 -0.017
C -0.596 5.546 -1.132
H -0.750 -2.595 3.936

Bonds of each atom but hydrogen, with their lengths:
C1: C4 2.786, O18 2.306, C20 2.791
C4: C1 2.786, C15 2.541, H17 2.044
O5: C19 2.305
C8: H10 2.062, C12 2.895, C14 2.874, C15 2.842
C12: H2 2.055, C8 2.895, H9 2.059, H21 2.061
C13: H11 2.044, C19 2.793, C20 2.528
C14: H3 2.058, H6 2.061, C8 2.874, H16 2.060
C15: C4 2.541, C8 2.842, C19 2.822
O18: C1 2.306
C19: O5 2.305, C13 2.793, C15 2.822
C20: C1 2.791, H7 2.043, C13 2.528

Double bonds: C1=O18, C4=C15, O5=C19, C13=C20

SMILES: CC(C)C1=CC(=O)C=CC1=O

Atoms in the order of the SMILES: C12, C8, C14, C15, C4, C1, O18, C20, C13, C19, O5